Proton affinities, computed (isolated molecules, 298.15 K, machine-learned potential, ±0.5 kcal/mol)

CC(C)CNS(=O)(=O)CCN

ion formed: atom | proton affinity (kcal/mol)
- CC(C)CNS(=O)(=O)CC[NH3+]: N | 224.8

CC(C)CNS(=O)(=O)CCl

- CC(C)CNS(=O)(=[OH+])CCl: O | 190.5

CC(C)CNS(=O)(=O)CO

- CC(C)CNS(=O)(=[OH+])CO: O | 193.5

CC(C)CNS(=O)(=O)CS

- CC(C)CNS(=O)(=[OH+])CS: O | 194.5
- CC(C)CNS(=O)(=O)C[SH2+]: S | 185.6